Reaction thermochemistry, calculated (isolated molecules, 298.15 K, machine-learned potential, ±3 kJ/mol)

reaction: reaction enthalpy (kJ/mol); Gibbs energy of reaction (kJ/mol)
CN(C)CC=CCC(=O)O + water, O ⇌ CN(C)CCC(O)CC(=O)O: -41.4; 6.0
CN(C)CC=CCC(=O)O + water, O ⇌ CN(C)CC(O)CCC(=O)O: -47.1; -5.4
CN(C)CC=CCC(=O)O + hydrogen chloride, Cl ⇌ CN(C)CC(Cl)CCC(=O)O: -62.0; -20.8
CN(C)CC=CCC(=O)O + methane, C ⇌ C=CCN(C)C + propionic acid, CCC(=O)O: 27.3; 10.8
CN(C)CC=CCC(=O)O + hydrogen chloride, Cl ⇌ CN(C)CCC(Cl)CC(=O)O: -61.1; -15.1
CN(C)CC=CCC(=O)O ⇌ CC=CCN(C)C + carbon dioxide, O=C=O: -21.0; -72.7
CN(C)CC=CCC(=O)O + methane, C ⇌ acetic acid, CC(=O)O + CC=CCN(C)C: 17.0; -1.2
CN(C)CC=CCC(=O)O + methylamine, CN ⇌ CNC(=O)CC=CCN(C)C + water, O: -28.0; -28.0
CN(C)CC=CCO + chlorine, ClCl ⇌ CN(CCl)CC=CCO + hydrogen chloride, Cl: -141.0; -143.1
CN(C)CC=CCO ⇌ CN(C)CC=CC=O + hydrogen, [H][H]: 61.6; 20.8
CN(C)CC=CCO + methane, C ⇌ allyl alcohol, C=CCO + CCN(C)C: 27.2; 14.5
CN(C)CC=CCO + methane, C ⇌ CC=CCN(C)C + methanol, CO: 24.6; 11.3
CN(C)CC=CCO + 1,3-butadiene, C=CC=C ⇌ CN(C)CC1CC=CCC1CO: -165.5; -102.5
CN(C)CC=CCO + hydrogen bromide, Br ⇌ CN(C)CCC(Br)CO: -84.4; -38.8
CN(C)CC=CCO + hydrogen bromide, Br ⇌ CN(C)CC(Br)CCO: -72.3; -30.6
CN(C)CC=CCO + hydrogen chloride, Cl ⇌ CN(C)CC(Cl)CCO: -71.4; -26.8
CN(C)CC=CCc1ccccc1 + 1,3-butadiene, C=CC=C ⇌ CN(C)CC1CC=CCC1Cc1ccccc1: -163.7; -98.5
CN(C)CC=CCc1ccccc1 + hydrogen chloride, Cl ⇌ CN(C)CC(Cl)CCc1ccccc1: -69.0; -21.5
CN(C)CC=CCc1ccccc1 + nitric acid, O[N+](=O)[O-] ⇌ CN(C)CC=CCc1ccc([N+](=O)[O-])cc1 + water, O: -128.7; -122.2
CN(C)CC=CCc1ccccc1 + water, O ⇌ CN(C)CC(O)CCc1ccccc1: -52.7; -4.9
CN(C)CC=CCc1ccccc1 + methane, C ⇌ CC=CCN(C)C + toluene, Cc1ccccc1: 11.5; -2.7
CN(C)CC=CCc1ccccc1 + hydrogen bromide, Br ⇌ CN(C)CC(Br)CCc1ccccc1: -78.1; -30.0
CN(C)CC=CCc1ccccc1 + hydrogen, [H][H] ⇌ CN(C)CCCCc1ccccc1: -117.5; -79.2
CN(C)CC=CCc1ccccc1 + bromine, BrBr ⇌ CN(C)CC(Br)C(Br)Cc1ccccc1: -122.2; -69.9
CN(C)CC=CCl + water, O ⇌ CN(C)CCC(O)Cl: -77.9; -27.1
CN(C)CC=CCl + hydrogen chloride, Cl ⇌ CN(C)CC(Cl)CCl: -61.6; -17.0
CN(C)CC=CCl + 1,3-butadiene, C=CC=C ⇌ CN(C)CC1CC=CCC1Cl: -176.3; -112.2
CN(C)CC=CCl + water, O ⇌ CN(C)CC(O)CCl: -56.1; -7.9
CN(C)CC=CCl + hydrogen bromide, Br ⇌ CN(C)CCC(Cl)Br: -64.5; -18.5
CN(C)CC=CCl + hydrogen, [H][H] ⇌ CN(C)CCCCl: -125.7; -89.2
CN(C)CC=CCl + chlorine, ClCl ⇌ CN(CCl)CC=CCl + hydrogen chloride, Cl: -144.9; -143.1
CN(C)CC=CCl + bromine, BrBr ⇌ CN(C)CC(Br)C(Cl)Br: -103.1; -54.4
CN(C)CC=CN[N+](=O)[O-] + 1,3-butadiene, C=CC=C ⇌ CN(C)CC1CC=CCC1N[N+](=O)[O-]: -163.7; -100.6
CN(C)CC=CN[N+](=O)[O-] + hydrogen bromide, Br ⇌ CN(C)CCC(Br)N[N+](=O)[O-]: -68.3; -21.3
CN(C)CC=CN[N+](=O)[O-] + hydrogen chloride, Cl ⇌ CN(C)CC(Cl)CN[N+](=O)[O-]: -47.3; -2.6
CN(C)CC=CN[N+](=O)[O-] + methane, C ⇌ C=CN[N+](=O)[O-] + CCN(C)C: 39.9; 27.7
CN(C)CC=CN[N+](=O)[O-] + hydrogen chloride, Cl ⇌ CN(C)CCC(Cl)N[N+](=O)[O-]: -59.9; -13.4
CN(C)CC=CN[N+](=O)[O-] + hydrogen bromide, Br ⇌ CN(C)CC(Br)CN[N+](=O)[O-]: -55.2; -10.1
CN(C)CC=CN[N+](=O)[O-] + chlorine, ClCl ⇌ CN(CCl)CC=CN[N+](=O)[O-] + hydrogen chloride, Cl: -125.3; -125.5
CN(C)CC=CN[N+](=O)[O-] + methane, C ⇌ CC=CN[N+](=O)[O-] + trimethylamine, CN(C)C: 34.9; 24.6
CN(C)CC=CO[N+](=O)[O-] + methane, C ⇌ C=CO[N+](=O)[O-] + CCN(C)C: 22.3; 12.9
CN(C)CC=CO[N+](=O)[O-] + hydrogen bromide, Br ⇌ CN(C)CC(Br)CO[N+](=O)[O-]: -73.1; -24.8
CN(C)CC=CO[N+](=O)[O-] + chlorine, ClCl ⇌ CN(C)C(Cl)C=CO[N+](=O)[O-] + hydrogen chloride, Cl: -141.8; -139.0
CN(C)CC=CO[N+](=O)[O-] + hydrogen bromide, Br ⇌ CN(C)CCC(Br)O[N+](=O)[O-]: -75.7; -28.0
CN(C)CC=CO[N+](=O)[O-] + hydrogen chloride, Cl ⇌ CN(C)CCC(Cl)O[N+](=O)[O-]: -70.9; -23.5
CN(C)CC=CO[N+](=O)[O-] + bromine, BrBr ⇌ CN(C)CC(Br)C(Br)O[N+](=O)[O-]: -110.4; -60.1
CN(C)CC=CO[N+](=O)[O-] + chlorine, ClCl ⇌ CN(CCl)CC=CO[N+](=O)[O-] + hydrogen chloride, Cl: -143.7; -140.4
CN(C)CC=CO[N+](=O)[O-] + water, O ⇌ CN(C)CC=CO + nitric acid, O[N+](=O)[O-]: -18.0; -18.5
CN(C)CC=CS(C)(=O)=O + water, O ⇌ CN(C)CCC(O)S(C)(=O)=O: -72.7; -20.8
CN(C)CC=CS(C)(=O)=O + chlorine, ClCl ⇌ CN(C)CC=CS(=O)(=O)CCl + hydrogen chloride, Cl: -97.7; -94.6
CN(C)CC=CS(C)(=O)=O + hydrogen bromide, Br ⇌ CN(C)CC(Br)CS(C)(=O)=O: -78.2; -31.6
CN(C)CC=CS(C)(=O)=O + methane, C ⇌ C=CS(C)(=O)=O + CCN(C)C: 26.8; 17.6
CN(C)CC=CS(C)(=O)=O + 1,3-butadiene, C=CC=C ⇌ CN(C)CC1CC=CCC1S(C)(=O)=O: -173.6; -107.9
CN(C)CC=CS(C)(=O)=O + hydrogen chloride, Cl ⇌ CN(C)CCC(Cl)S(C)(=O)=O: -61.9; -16.0
CN(C)CC=CS(C)(=O)=O + methane, C ⇌ CC=CS(C)(=O)=O + trimethylamine, CN(C)C: 13.3; 6.2
CN(C)CC=CS(C)(=O)=O + chlorine, ClCl ⇌ CN(CCl)CC=CS(C)(=O)=O + hydrogen chloride, Cl: -143.1; -140.4
CN(C)CC=C[N+](=O)[O-] + water, O ⇌ CN(C)CCC(O)[N+](=O)[O-]: -79.7; -28.9
CN(C)CC=C[N+](=O)[O-] + hydrogen chloride, Cl ⇌ CN(C)CCC(Cl)[N+](=O)[O-]: -51.0; -5.9
CN(C)CC=C[N+](=O)[O-] + water, O ⇌ CN(C)CC(O)C[N+](=O)[O-]: -53.9; -6.6
CN(C)CC=C[N+](=O)[O-] + hydrogen, [H][H] ⇌ CN(C)CCC[N+](=O)[O-]: -127.6; -89.7
CN(C)CC=C[N+](=O)[O-] + 3 hydrogen, [H][H] ⇌ CN(C)CC=CN + 2 water, O: -464.1; -449.0
CN(C)CC=C[N+](=O)[O-] + methane, C ⇌ C=C[N+](=O)[O-] + CCN(C)C: 25.1; 16.2
CN(C)CC=C[N+](=O)[O-] + 1,3-butadiene, C=CC=C ⇌ CN(C)CC1CC=CCC1[N+](=O)[O-]: -177.7; -115.9
CN(C)CC=C[N+](=O)[O-] + bromine, BrBr ⇌ CN(C)CC(Br)C(Br)[N+](=O)[O-]: -90.6; -41.6